Calculated positions (Å), a relaxed molecule. Atoms in the order of the SMILES, hydrogens last

# C=C(/C=C\c1ccncc1)C(=O)O

atom	x (Å)	y (Å)	z (Å)
C1	1.038	0.065	1.654
C2	0.140	1.051	1.531
C3	-0.105	1.806	0.292
C4	-0.145	1.323	-0.957
C5	-0.057	-0.088	-1.378
C6	-0.814	-1.098	-0.784
C7	-0.697	-2.397	-1.255
N8	0.107	-2.760	-2.260
C9	0.817	-1.787	-2.835
C10	0.764	-0.455	-2.442
C11	-0.635	1.520	2.711
O12	-1.400	2.451	2.686
O13	-0.406	0.805	3.830
H14	1.186	-0.432	2.600
H15	1.633	-0.250	0.809
H16	-0.262	2.868	0.428
H17	-0.255	2.039	-1.763
H18	-1.490	-0.873	0.029
H19	-1.281	-3.191	-0.806
H20	1.458	-2.087	-3.652
H21	1.361	0.285	-2.956
H22	-0.957	1.205	4.514